Enthalpies of isomers of C11H14F3N7, computed (isolated molecules, 298.15 K, machine-learned potential, ±0.3 kcal/mol):

{"isomer": "N#Cc1n[nH]c(C[C@@]23CNCN[C@H]2NC[C@H]3C(F)(F)F)n1", "relative_enthalpy_kcal_per_mol": 5.1}
{"isomer": "N#Cc1n[nH]c(C[C@@]23CNCN[C@H]2NC[C@@H]3C(F)(F)F)n1", "relative_enthalpy_kcal_per_mol": 4.6}
{"isomer": "N#Cc1n[nH]c(C[C@@]23CNCN[C@@H]2NC[C@H]3C(F)(F)F)n1", "relative_enthalpy_kcal_per_mol": 1.7}
{"isomer": "N#Cc1n[nH]c(C[C@@]23CNCN[C@@H]2NC[C@@H]3C(F)(F)F)n1", "relative_enthalpy_kcal_per_mol": 0.0}